Relaxed molecules, calculated positions (Å). Atoms in the order of the SMILES, hydrogens last

## O=C(O)CC=C=CC(F)(F)F

16
O=C(O)CC=C=CC(F)(F)F
O -2.051 1.138 2.325
C -2.197 1.205 1.135
O -3.372 1.510 0.552
C -1.119 0.995 0.102
C 0.126 0.421 0.709
C 0.777 -0.579 0.184
C 1.427 -1.580 -0.349
C 2.509 -1.379 -1.359
F 3.682 -1.847 -0.908
F 2.239 -2.046 -2.488
F 2.684 -0.098 -1.679
H -4.003 1.655 1.268
H -0.912 1.974 -0.337
H -1.504 0.368 -0.698
H 0.490 0.869 1.626
H 1.223 -2.607 -0.083

## N#C/C=C/[C@@H](O)[C@H]1CO1

16
N#C/C=C/[C@@H](O)[C@H]1CO1
N 2.659 1.296 3.382
C 1.990 1.321 2.437
C 1.171 1.362 1.265
C 0.312 0.380 0.983
C -0.552 0.370 -0.234
O -0.351 1.567 -0.954
C -0.233 -0.820 -1.099
C -1.061 -2.022 -1.066
O -1.202 -1.065 -2.121
H 1.267 2.220 0.616
H 0.222 -0.474 1.645
H -1.600 0.282 0.079
H -0.883 1.511 -1.753
H 0.797 -0.891 -1.434
H -1.899 -2.068 -0.382
H -0.635 -2.969 -1.365

## C=CC(=C)/C=C/c1ccc(C)cc1

27
C=CC(=C)/C=C/c1ccc(C)cc1
C 0.376 -0.018 4.873
C 0.413 -0.626 3.685
C 1.525 -0.495 2.725
C 2.803 -0.557 3.139
C 1.220 -0.321 1.308
C -0.015 -0.136 0.812
C -0.371 0.040 -0.597
C -1.715 0.230 -0.933
C -2.113 0.393 -2.253
C -1.181 0.376 -3.288
C -1.605 0.577 -4.715
C 0.162 0.187 -2.956
C 0.563 0.021 -1.638
H 1.168 0.649 5.184
H -0.451 -0.170 5.552
H -0.418 -1.255 3.386
H 3.047 -0.732 4.177
H 3.619 -0.447 2.439
H 2.075 -0.341 0.642
H -0.851 -0.098 1.503
H -2.456 0.247 -0.144
H -3.161 0.533 -2.482
H -0.882 0.147 -5.404
H -2.573 0.117 -4.904
H -1.695 1.640 -4.947
H 0.905 0.166 -3.743
H 1.612 -0.126 -1.423

## C=C/C=C(/CF)C(=O)C(N)=O

19
C=C/C=C(/CF)C(=O)C(N)=O
C -1.952 -2.069 -2.134
C -1.492 -1.127 -1.297
C -0.078 -1.050 -0.990
C 0.565 -0.183 -0.175
C 2.058 -0.325 0.019
F 2.591 -1.068 -1.026
C -0.156 0.908 0.515
O -1.224 1.365 0.147
C 0.473 1.498 1.791
N -0.210 2.556 2.257
O 1.472 1.024 2.298
H -3.003 -2.149 -2.367
H -1.281 -2.774 -2.605
H -2.169 -0.419 -0.848
H 0.537 -1.807 -1.462
H 2.299 -0.836 0.946
H 2.554 0.642 0.020
H -1.059 2.825 1.794
H 0.077 2.986 3.115

## C=COCCO

14
C=COCCO
C 0.619 1.810 1.398
C 0.641 1.620 0.079
O 0.178 0.548 -0.608
C -0.392 -0.496 0.169
C -0.786 -1.582 -0.798
O 0.335 -2.115 -1.472
H 0.215 1.095 2.096
H 1.027 2.727 1.788
H 1.052 2.353 -0.600
H -1.263 -0.122 0.714
H 0.348 -0.869 0.881
H -1.518 -1.187 -1.508
H -1.247 -2.403 -0.252
H 0.790 -1.378 -1.885

## C#CCC[C@@](N)(O)Br

16
C#CCC[C@@](N)(O)Br
C 0.563 -2.562 -1.278
C 0.604 -1.358 -1.352
C 0.646 0.103 -1.408
C -0.366 0.788 -0.489
C -0.296 0.443 0.991
N -1.151 1.251 1.748
O -0.553 -0.852 1.312
Br 1.707 0.838 1.556
H 0.534 -3.622 -1.232
H 0.441 0.417 -2.432
H 1.652 0.436 -1.157
H -0.246 1.865 -0.587
H -1.382 0.532 -0.792
H -0.875 2.220 1.721
H -1.184 0.932 2.707
H -0.091 -1.432 0.693

## C[S@@](=O)[C@@H](O)/C=C/C(=O)c1ccco1

24
C[S@@](=O)[C@@H](O)/C=C/C(=O)c1ccco1
C 1.787 1.199 -2.447
S 1.964 -0.398 -3.239
O 3.423 -0.715 -3.199
C 1.354 -1.451 -1.823
O 2.341 -1.412 -0.851
C 0.036 -1.000 -1.328
C -0.180 -0.565 -0.085
C -1.541 -0.118 0.305
O -2.469 -0.064 -0.485
C -1.749 0.267 1.702
C -2.867 0.690 2.358
C -2.476 0.916 3.707
C -1.152 0.614 3.769
O -0.689 0.217 2.563
H 2.356 1.895 -3.059
H 0.736 1.482 -2.429
H 2.199 1.144 -1.442
H 1.276 -2.438 -2.294
H 3.184 -1.392 -1.341
H -0.792 -1.027 -2.029
H 0.614 -0.547 0.646
H -3.837 0.817 1.911
H -3.089 1.255 4.522
H -0.431 0.630 4.567

## CC#C/C=C/C=N/CC#N

18
CC#C/C=C/C=N/CC#N
C 3.779 2.870 -0.949
C 2.825 1.812 -0.639
C 2.025 0.941 -0.386
C 1.106 -0.098 -0.085
C -0.232 0.040 -0.153
C -1.115 -1.062 0.172
N -2.383 -0.933 0.108
C -3.159 -2.114 0.446
C -4.056 -1.830 1.572
N -4.758 -1.627 2.467
H 4.563 2.914 -0.196
H 3.281 3.837 -0.984
H 4.245 2.691 -1.916
H 1.523 -1.052 0.216
H -0.688 0.976 -0.445
H -0.644 -2.004 0.474
H -3.775 -2.385 -0.412
H -2.538 -2.977 0.710